Computed reaction energies (gas phase, 298.15 K, ±3 kJ/mol):

reaction                                                    reaction enthalpy (kJ/mol)
CC(C)(Cl)CCc1ccccc1 + C -> CC + CC(Cl)CCc1ccccc1            20
CC(C)(Cl)CCc1ccccc1 + ClCl -> CC(C)(Cl)CC(Cl)c1ccccc1 + Cl  -120